Conformers (calculated, isolated molecules, atoms numbered as in the SMILES, hydrogens last, ±0.1 kcal/mol):

**CN(COc1ccccc1)C(=O)CC(N)=O**

conformer: shape | ΔE (kcal/mol)
1: C1-N2-C3-O4 -56°; N2-C3-O4-C5 -71°; C3-O4-C5-C6 -9°; C1-N2-C11-O12 -179°; N2-C11-C13-C14 -166°; hydrogen bond N15-H···O12 1.89 Å | 0.00
2: C1-N2-C3-O4 -51°; N2-C3-O4-C5 -68°; C3-O4-C5-C6 -13°; C1-N2-C11-O12 179°; N2-C11-C13-C14 170°; hydrogen bond N15-H···O12 1.89 Å | 0.00
3: C1-N2-C3-O4 -84°; N2-C3-O4-C5 177°; C3-O4-C5-C6 -176°; C1-N2-C11-O12 -9°; N2-C11-C13-C14 87° | 0.38
4: C1-N2-C3-O4 -68°; N2-C3-O4-C5 176°; C3-O4-C5-C6 -109°; C1-N2-C11-O12 -3°; N2-C11-C13-C14 -89° | 1.34
5: C1-N2-C3-O4 -82°; N2-C3-O4-C5 180°; C3-O4-C5-C6 180°; C1-N2-C11-O12 -9°; N2-C11-C13-C14 -175°; hydrogen bond N15-H···O12 1.89 Å | 1.44

**C(=N/c1cc2c(nn1)CCC2)/[C@H]1CN[C@H]2OCC[C@H]12**

1: C1-N2-C3-C4 -133°; N2-C1-C12-C13 138° | 0.00
2: C1-N2-C3-C4 133°; N2-C1-C12-C13 107° | 0.00